Conformers of NC[C@@H]1CCCC[C@]2(N)CCCCC[C@@H]12 (calculated, gas phase, atoms numbered as in the SMILES, hydrogens last, ±0.1 kcal/mol):

| conformer | shape | relative energy (kcal/mol) |
| --- | --- | --- |
| 1 | H16-N1-C2-C3 -73°; N1-C2-C3-C4 64°; C7-C8-N9-H29 68° | 0.00 |
| 2 | H16-N1-C2-C3 -71°; N1-C2-C3-C4 -72°; C7-C8-N9-H29 -70° | 0.12 |
| 3 | H16-N1-C2-C3 -47°; N1-C2-C3-C4 -155°; C7-C8-N9-H29 -72° | 0.14 |
| 4 | H16-N1-C2-C3 -62°; N1-C2-C3-C4 -59°; C7-C8-N9-H29 -179° | 0.70 |
| 5 | H16-N1-C2-C3 -168°; N1-C2-C3-C4 69°; C7-C8-N9-H29 -175° | 1.12 |